A distorted molecule: computed positions (Å), displacements from the relaxed shape (Å), forces (eV/Å, ±0.009) and work on the way back, half of force times distance (eV); atoms in the order of the SMILES, hydrogens last

## C#C[C@H]1CS1

atom x y z dx dy dz Fx Fy Fz work
C1 -0.58 -1.88 -1.09 -0.02 0.08 -0.12 -0.13 -1.60 0.82 0.11
C2 0.00 -0.99 -0.48 0.02 -0.01 0.05 -1.33 -1.69 -1.22 0.04
C3 0.64 0.19 -0.01 0.01 -0.02 0.02 5.07 -3.59 -5.21 -0.01
C4 -0.08 1.19 0.55 0.11 -0.08 -0.05 -7.46 6.52 1.28 0.70
S5 0.94 0.44 1.67 0.10 0.08 -0.10 1.71 -1.35 4.11 0.17
H6 -1.01 -2.91 -1.30 0.03 -0.08 0.05 0.84 2.36 0.16 0.08
H7 1.59 0.36 -0.63 0.10 -0.17 -0.04 -1.73 0.24 0.87 0.12
H8 0.11 2.28 0.44 0.01 -0.02 0.02 0.04 -1.11 -0.51 -0.01
H9 -1.28 1.02 0.67 -0.03 -0.07 -0.01 2.98 0.22 -0.30 0.05

Sum of the work: 1.26 eV. Energy above the relaxed shape: 1.28 eV